**Calculated tautomeric equilibria (isolated molecules, 298.15 K, ±1.7 kJ/mol)**

| tautomer A | tautomer B | ΔH (A to B) (kJ/mol) | ΔG (A to B) (kJ/mol) | B at equilibrium (%) |
| --- | --- | --- | --- | --- |
| COCCC=NC(C)=O | COCC=CNC(C)=O | -32 | -30 | >99 |
| C=C(O)N=CCCOC | COCC=CNC(C)=O | -95 | -97 | >99 |
| C=C(O)NC=CCOC | COCC=CNC(C)=O | -109 | -109 | >99 |
| COCC=CN=C(C)O | COCC=CNC(C)=O | -53 | -57 | >99 |
| [O-][N+](O)=C1NCCCO1 | O=[N+]([O-])C1NCCCO1 | -46 | -44 | >99 |
| O=CC1CC(S)=C(O)O1 | O=CC1CC(S)C(=O)O1 | -80 | -78 | >99 |
| O=C1OC(=CO)CC1S | O=CC1CC(S)C(=O)O1 | -25 | -25 | >99 |
| OC=C1CC(=S)C(O)O1 | O=CC1CC(S)C(=O)O1 | -125 | -124 | >99 |
| OC=C1C=C(S)C(O)O1 | O=CC1CC(S)C(=O)O1 | -88 | -87 | >99 |
| C#CC=C(O)C=CC=C | C#CCC(=O)C=CC=C | -12 | -16 | >99 |
| NCNC(O)=NCCO | NCNC(=O)NCCO | -61 | -60 | >99 |
| NCN=C(O)NCCO | NCNC(=O)NCCO | -60 | -58 | >99 |